**Conformers, calculated (gas phase, atoms numbered as in the SMILES, hydrogens last, ±0.1 kcal/mol)**

COc1ccc(CC(=O)CN)cc1

| conformer | shape | relative energy (kcal/mol) |
| --- | --- | --- |
| 1 | C1-O2-C3-C4 0°; C5-C6-C7-C8 114°; C6-C7-C8-O9 98°; C7-C8-C10-N11 173°; C8-C10-N11-H23 -64° | 0.00 |
| 2 | C1-O2-C3-C4 -179°; C5-C6-C7-C8 113°; C6-C7-C8-O9 98°; C7-C8-C10-N11 170°; C8-C10-N11-H23 -66° | 0.01 |
| 3 | C1-O2-C3-C4 -178°; C5-C6-C7-C8 120°; C6-C7-C8-O9 97°; C7-C8-C10-N11 163°; C8-C10-N11-H23 27° | 0.83 |
| 4 | C1-O2-C3-C4 -1°; C5-C6-C7-C8 119°; C6-C7-C8-O9 96°; C7-C8-C10-N11 164°; C8-C10-N11-H23 144° | 0.89 |
| 5 | C1-O2-C3-C4 -1°; C5-C6-C7-C8 67°; C6-C7-C8-O9 -24°; C7-C8-C10-N11 172°; C8-C10-N11-H23 52° | 1.23 |

O=C(O)CCC[C@@H](Cl)C(F)F

| conformer | shape | relative energy (kcal/mol) |
| --- | --- | --- |
| 1 | O1-C2-O3-H12 0°; O1-C2-C4-C5 4°; C2-C4-C5-C6 -179°; C4-C5-C6-C7 179°; C5-C6-C7-Cl8 67° | 0.00 |
| 2 | O1-C2-O3-H12 1°; O1-C2-C4-C5 11°; C2-C4-C5-C6 65°; C4-C5-C6-C7 58°; C5-C6-C7-Cl8 59° | 0.05 |
| 3 | O1-C2-O3-H12 0°; O1-C2-C4-C5 122°; C2-C4-C5-C6 -59°; C4-C5-C6-C7 180°; C5-C6-C7-Cl8 65° | 0.70 |
| 4 | O1-C2-O3-H12 0°; O1-C2-C4-C5 -114°; C2-C4-C5-C6 178°; C4-C5-C6-C7 177°; C5-C6-C7-Cl8 66° | 0.93 |
| 5 | O1-C2-O3-H12 1°; O1-C2-C4-C5 -99°; C2-C4-C5-C6 171°; C4-C5-C6-C7 59°; C5-C6-C7-Cl8 61° | 1.25 |

CC(=O)/C=C/[C@@H](C)O

| conformer | shape | relative energy (kcal/mol) |
| --- | --- | --- |
| 1 | C1-C2-C4-C5 0°; C4-C5-C6-C7 120°; C5-C6-O8-H18 61° | 0.00 |
| 2 | C1-C2-C4-C5 -179°; C4-C5-C6-C7 -113°; C5-C6-O8-H18 62° | 0.39 |
| 3 | C1-C2-C4-C5 2°; C4-C5-C6-C7 -126°; C5-C6-O8-H18 -68° | 0.66 |
| 4 | C1-C2-C4-C5 -1°; C4-C5-C6-C7 3°; C5-C6-O8-H18 -64° | 0.98 |
| 5 | C1-C2-C4-C5 0°; C4-C5-C6-C7 109°; C5-C6-O8-H18 -175° | 1.11 |

CSc1cccc2ccc(C3CC3)cc12

| conformer | shape | relative energy (kcal/mol) |
| --- | --- | --- |
| 1 | C1-S2-C3-C4 -106°; C9-C10-C11-C12 35° | 0.00 |
| 2 | C1-S2-C3-C4 -106°; C9-C10-C11-C12 145° | 0.13 |
| 3 | C1-S2-C3-C4 106°; C9-C10-C11-C12 157° | 0.74 |
| 4 | C1-S2-C3-C4 107°; C9-C10-C11-C12 -88° | 0.81 |
| 5 | C1-S2-C3-C4 107°; C9-C10-C11-C12 -147° | 0.88 |